**Vibrations of C[C@@H]1C[C@H](CO)CCS[C@@H]1S, C8H16OS2 (calculated, gas phase, harmonic)**

Harmonic vibrations (cm^-1): 59, 99, 115, 167, 190, 215, 227, 240, 249, 273, 284, 295, 311, 353, 435, 448, 457, 501, 547, 679, 707, 774, 788, 820, 877, 891, 939, 953, 992, 1001, 1039, 1056, 1084, 1112, 1118, 1156, 1167, 1172, 1209, 1230, 1243, 1271, 1293, 1311, 1315, 1340, 1370, 1381, 1387, 1407, 1412, 1419, 1420, 1470, 1487, 1494, 1502, 1508, 1513, 2706, 3003, 3009, 3013, 3018, 3029, 3035, 3056, 3065, 3069, 3077, 3084, 3111, 3112, 3116, 3840
Zero-point energy: 610.8 kJ/mol
Entropy at 298.15 K (vibrations below 60 cm^-1 counted as 60): 459.5 J/(mol K)
Rotational constants (GHz): 1.149, 0.601, 0.465